Enthalpies of isomers of C8H15NO3S, calculated (isolated molecules, 298.15 K, ±2 kJ/mol):

| isomer | relative enthalpy (kJ/mol) |
| --- | --- |
| C[C@]12COC[C@H]1CC[C@@H]2S(N)(=O)=O | 0.0 |
| C[C@H]1CC[C@@]2(S(C)(=O)=O)NCO[C@@H]12 | 27.7 |
| CC(C)(C)O[C@H]1SN(C=O)C[C@@H]1O | 34.1 |
| CS(=O)(=O)[C@H]1C[C@@H]2NCCC[C@@H]2O1 | 37.1 |